Relaxed molecules, computed positions (Å). Atoms in the order of the SMILES, hydrogens last

atom x y z
C1 0.144 1.744 -2.684
S2 -1.616 1.505 -2.923
O3 -1.773 1.003 -4.322
C4 -1.783 -0.089 -1.968
O5 -1.132 -1.060 -2.715
C6 -1.262 0.025 -0.585
C7 -0.203 -0.665 -0.145
C8 0.382 -0.592 1.197
C9 1.355 -1.528 1.556
C10 1.947 -1.515 2.813
C11 1.553 -0.543 3.711
F12 2.118 -0.512 4.928
C13 0.598 0.409 3.397
C14 0.017 0.379 2.138
H15 0.439 2.498 -3.410
H16 0.655 0.803 -2.876
H17 0.331 2.095 -1.672
H18 -2.869 -0.235 -1.968
H19 -1.323 -0.839 -3.645
H20 -1.802 0.707 0.061
H21 0.265 -1.358 -0.833
H22 1.653 -2.280 0.837
H23 2.698 -2.237 3.095
H24 0.327 1.156 4.128
H25 -0.720 1.128 1.886

SMILES: C[S@@](=O)[C@@H](O)/C=C/c1ccc(F)cc1


atom x y z
C1 1.760 -1.977 0.164
O2 1.207 -0.878 0.890
C3 0.080 -0.348 0.390
C4 -0.323 0.860 1.201
N5 0.511 2.031 0.963
N6 -0.451 -0.855 -0.650
C7 -1.664 -0.240 -1.169
C8 -1.423 1.120 -1.673
N9 -1.187 2.193 -2.032
H10 2.655 -2.258 0.708
H11 2.002 -1.676 -0.853
H12 1.054 -2.802 0.129
H13 -1.358 1.128 0.999
H14 -0.253 0.588 2.253
H15 1.485 1.792 1.091
H16 0.395 2.358 0.013
H17 -2.026 -0.845 -1.996
H18 -2.465 -0.191 -0.429

SMILES: CO/C(CN)=N/CC#N